**Enthalpies of homolysis (calculated, gas phase, 298.15 K, machine-learned potential, ±0.5 kcal/mol)**

O=CC=CC(O)C(=O)O

bond  radicals formed                             enthalpy of homolysis (kcal/mol)
O-H   [O]C(=O)C(O)C=CC=O + [H] (hydrogen atom)    113.4
O-H   [O]C(C=CC=O)C(=O)O + [H] (hydrogen atom)    111.7
C-O   O=[C]C(O)C=CC=O + [OH] (hydroxyl radical)   111.2
C-H   O=C[C]=CC(O)C(=O)O + [H] (hydrogen atom)    110.1
C-H   O=CC=[C]C(O)C(=O)O + [H] (hydrogen atom)    110.1
C-C   [CH]=O (formyl radical) + [CH]=CC(O)C(=O)O  98.0
C-H   O=[C]C=CC(O)C(=O)O + [H] (hydrogen atom)    90.7
C-C   [CH]=CC=O + O=C(O)[CH]O                     86.6
C-O   O=CC=C[CH]C(=O)O + [OH] (hydroxyl radical)  75.5
C-H   O=CC=C[C](O)C(=O)O + [H] (hydrogen atom)    68.4
C-C   O=CC=C[CH]O + O=[C]O                        60.9

O=CC=CC(O)C(F)F

bond  radicals formed                            enthalpy of homolysis (kcal/mol)
C-F   O=CC=CC(O)[CH]F + [F] (fluorine atom)      121.4
C-H   O=C[C]=CC(O)C(F)F + [H] (hydrogen atom)    112.2
C-H   O=CC=[C]C(O)C(F)F + [H] (hydrogen atom)    110.5
O-H   [O]C(C=CC=O)C(F)F + [H] (hydrogen atom)    109.9
C-H   O=CC=CC(O)[C](F)F + [H] (hydrogen atom)    103.8
C-C   [CH]=CC=O + O[CH]C(F)F                     99.5
C-C   [CH]=O (formyl radical) + [CH]=CC(O)C(F)F  97.8
C-H   O=[C]C=CC(O)C(F)F + [H] (hydrogen atom)    90.6
C-O   O=CC=C[CH]C(F)F + [OH] (hydroxyl radical)  81.3
C-H   O=CC=C[C](O)C(F)F + [H] (hydrogen atom)    71.2
C-C   O=CC=C[CH]O + F[CH]F                       63.4